**Conformers (computed, gas phase, atoms numbered as in the SMILES, hydrogens last, ±0.004 eV)**

CN[C@H](C[C@H]1CCC[C@H]([Si](C)(C)C)C1)CN1CC[C@@H]2CNCC[C@@H]21:

conformer: shape | energy above the lowest (eV)
1: C1-N2-C3-C4 -79°; N2-C3-C4-C5 137°; C3-C4-C5-C6 -68°; C8-C9-Si10-C11 165°; N2-C3-C15-N16 -58° | 0.000
2: C1-N2-C3-C4 55°; N2-C3-C4-C5 93°; C3-C4-C5-C6 -180°; C8-C9-Si10-C11 51°; N2-C3-C15-N16 -59°; C4 on C5 axial; Si10 on C9 equatorial; C18 on C19 axial; N16 on C24 equatorial | 0.082
3: C1-N2-C3-C4 -172°; N2-C3-C4-C5 57°; C3-C4-C5-C6 58°; C8-C9-Si10-C11 -58°; N2-C3-C15-N16 56° | 0.090
4: C1-N2-C3-C4 -159°; N2-C3-C4-C5 -174°; C3-C4-C5-C6 179°; C8-C9-Si10-C11 -173°; N2-C3-C15-N16 76° | 0.106
5: C1-N2-C3-C4 72°; N2-C3-C4-C5 -179°; C3-C4-C5-C6 -179°; C8-C9-Si10-C11 54°; N2-C3-C15-N16 -46° | 0.184

CN[C@H](C[C@H]1CCC[C@@H]([Si](C)(C)C)C1)CN1CC[C@H]2CNCC[C@H]21:

1: C1-N2-C3-C4 -76°; N2-C3-C4-C5 174°; C3-C4-C5-C6 -177°; C8-C9-Si10-C11 62°; N2-C3-C15-N16 -73°; C4 on C5 equatorial; Si10 on C9 equatorial; C18 on C19 axial; N16 on C24 equatorial | 0.000
2: C1-N2-C3-C4 -97°; N2-C3-C4-C5 58°; C3-C4-C5-C6 67°; C8-C9-Si10-C11 -62°; N2-C3-C15-N16 -64°; C4 on C5 equatorial; Si10 on C9 equatorial; C18 on C19 axial; N16 on C24 equatorial | 0.052
3: C1-N2-C3-C4 93°; N2-C3-C4-C5 -56°; C3-C4-C5-C6 169°; C8-C9-Si10-C11 60°; N2-C3-C15-N16 -177°; C4 on C5 equatorial; Si10 on C9 equatorial; C18 on C19 axial; N16 on C24 equatorial | 0.154
4: C1-N2-C3-C4 67°; N2-C3-C4-C5 59°; C3-C4-C5-C6 59°; C8-C9-Si10-C11 -65°; N2-C3-C15-N16 -46° | 0.252
5: C1-N2-C3-C4 -162°; N2-C3-C4-C5 63°; C3-C4-C5-C6 -90°; C8-C9-Si10-C11 64°; N2-C3-C15-N16 65°; C4 on C5 equatorial; Si10 on C9 equatorial; C18 on C19 axial; N16 on C24 equatorial | 0.264